Weakest bonds of unstable molecules, calculated (gas phase, 298.15 K, ±0.5 kcal/mol):

molecule: weakest bond, bond dissociation enthalpy (kcal/mol)
CC(C)CCCOO: O-O, 43.4
CN(CC#N)[N+](=O)[O-]: N-N, 45.6
N#CCC1CN1[N+](=O)[O-]: N-N, 41.2